# Calculated reaction energies (isolated molecules, 298.15 K, ±3 kJ/mol)

reaction                                                                                                     type                                                            reaction enthalpy (kJ/mol)
Cc1nc(Cc2cccc(Cl)c2)cs1 + hydrogen chloride (Cl) = Cc1nc(Cc2ccccc2)cs1 + chlorine (ClCl)                     reverse of the chlorination of the aromatic ring                121
toluene (Cc1ccccc1) + Cc1csc(C)n1 = Cc1nc(Cc2ccccc2)cs1 + methane (C)                                        reverse of the exchange of groups with methane                  -12
Cc1nc(C(Cl)c2ccccc2)cs1 + hydrogen chloride (Cl) = Cc1nc(Cc2ccccc2)cs1 + chlorine (ClCl)                     reverse of the chlorination of a saturated carbon               115
ClCc1nc(Cc2ccccc2)cs1 + hydrogen chloride (Cl) = Cc1nc(Cc2ccccc2)cs1 + chlorine (ClCl)                       reverse of the chlorination of a saturated carbon               102
N#CSCC(Br)CBr = C=CCSC#N + bromine (BrBr)                                                                    reverse of the addition of bromine to the C=C bond              116
N#CSCC1CC=CCC1 = C=CCSC#N + 1,3-butadiene (C=CC=C)                                                           reverse of the Diels-Alder reaction with 1,3-butadiene          170
C=CC(Cl)SC#N + hydrogen chloride (Cl) = C=CCSC#N + chlorine (ClCl)                                           reverse of the chlorination of a saturated carbon               106
N#CSCCCCl = C=CCSC#N + hydrogen chloride (Cl)                                                                reverse of the addition of hydrogen chloride to the C=C bond    66
NC(=O)CC(Br)CCO = NC(=O)C=CCCO + hydrogen bromide (Br)                                                       reverse of the addition of hydrogen bromide to the C=C bond     64
NC(=O)C(Br)CCCO = NC(=O)C=CCCO + hydrogen bromide (Br)                                                       reverse of the addition of hydrogen bromide to the C=C bond     55
NC(=O)C1CC=CCC1CCO = NC(=O)C=CCCO + 1,3-butadiene (C=CC=C)                                                   reverse of the Diels-Alder reaction with 1,3-butadiene          163
CC=CC(N)=O + ethanol (CCO) = NC(=O)C=CCCO + methane (C)                                                      reverse of the exchange of groups with methane                  -15
CC(=O)C1COC(Cc2cccc([N+](=O)[O-])c2)C1 + water (O) = CC(=O)C1COC(Cc2ccccc2)C1 + nitric acid (O[N+](=O)[O-])  reverse of the nitration of the aromatic ring with nitric acid  133
CC(=NO)C1COC(Cc2ccccc2)C1 + water (O) = CC(=O)C1COC(Cc2ccccc2)C1 + hydroxylamine (NO)                        reverse of the oxime formation                                  48
CC(=O)C1COC(Cc2ccc(Cl)cc2)C1 + hydrogen chloride (Cl) = CC(=O)C1COC(Cc2ccccc2)C1 + chlorine (ClCl)           reverse of the chlorination of the aromatic ring                123
CC(=O)C1COC(C)C1 + toluene (Cc1ccccc1) = CC(=O)C1COC(Cc2ccccc2)C1 + methane (C)                              reverse of the exchange of groups with methane                  -15
bromomethane (CBr) + CCCc1ccncc1 = BrCCCc1ccncc1 + methane (C)                                               reverse of the exchange of groups with methane                  -21
ClC(CBr)Cc1ccncc1 + hydrogen chloride (Cl) = BrCCCc1ccncc1 + chlorine (ClCl)                                 reverse of the chlorination of a saturated carbon               123
C=CCc1ccncc1 + hydrogen bromide (Br) = BrCCCc1ccncc1                                                         reverse of the loss of hydrogen bromide                         -76
ClC(CCBr)c1ccncc1 + hydrogen chloride (Cl) = BrCCCc1ccncc1 + chlorine (ClCl)                                 reverse of the chlorination of a saturated carbon               120
Cc1ccc(CC(CO)CCCBr)cc1 = C=CCC(CO)Cc1ccc(C)cc1 + hydrogen bromide (Br)                                       reverse of the addition of hydrogen bromide to the C=C bond     65
C=CCC(CO)Cc1ccc(C)cc1[N+](=O)[O-] + water (O) = C=CCC(CO)Cc1ccc(C)cc1 + nitric acid (O[N+](=O)[O-])          reverse of the nitration of the aromatic ring with nitric acid  123
1-butene (C=CCC) + Cc1ccc(CCCO)cc1 = C=CCC(CO)Cc1ccc(C)cc1 + methane (C)                                     reverse of the exchange of groups with methane                  -20
C=CCC(=C)Cc1ccc(C)cc1 + water (O) = C=CCC(CO)Cc1ccc(C)cc1                                                    reverse of the loss of water                                    -29